# Computed conformers (isolated molecules, atoms numbered as in the SMILES, hydrogens last, machine-learned potential, ±0.1 kcal/mol)

## CC(=O)O[C@H](CCCl)c1ccc(C(F)(F)F)cc1

conformer	shape	ΔE (kcal/mol)
1	C1-C2-O4-C5 -178°; C2-O4-C5-C6 -161°; O4-C5-C6-C7 -179°; C5-C6-C7-Cl8 -62°; O4-C5-C9-C10 -130°	0.00
2	C1-C2-O4-C5 -178°; C2-O4-C5-C6 -161°; O4-C5-C6-C7 61°; C5-C6-C7-Cl8 64°; O4-C5-C9-C10 -131°	0.04
3	C1-C2-O4-C5 180°; C2-O4-C5-C6 -83°; O4-C5-C6-C7 -175°; C5-C6-C7-Cl8 -61°; O4-C5-C9-C10 44°	0.61
4	C1-C2-O4-C5 -178°; C2-O4-C5-C6 -157°; O4-C5-C6-C7 -62°; C5-C6-C7-Cl8 178°; O4-C5-C9-C10 25°	1.41
5	C1-C2-O4-C5 -180°; C2-O4-C5-C6 -85°; O4-C5-C6-C7 -61°; C5-C6-C7-Cl8 179°; O4-C5-C9-C10 20°	1.54

## CC(=O)O[C@H](CCCl)c1ccccc1

conformer	shape	ΔE (kcal/mol)
1	C1-C2-O4-C5 -177°; C2-O4-C5-C6 -160°; O4-C5-C6-C7 -179°; C5-C6-C7-Cl8 -64°; O4-C5-C9-C10 52°	0.00
2	C1-C2-O4-C5 -177°; C2-O4-C5-C6 -160°; O4-C5-C6-C7 60°; C5-C6-C7-Cl8 64°; O4-C5-C9-C10 -130°	0.10
3	C1-C2-O4-C5 -179°; C2-O4-C5-C6 -84°; O4-C5-C6-C7 -176°; C5-C6-C7-Cl8 -63°; O4-C5-C9-C10 48°	0.54
4	C1-C2-O4-C5 -176°; C2-O4-C5-C6 -101°; O4-C5-C6-C7 64°; C5-C6-C7-Cl8 179°; O4-C5-C9-C10 -141°	1.24
5	C1-C2-O4-C5 180°; C2-O4-C5-C6 -84°; O4-C5-C6-C7 -61°; C5-C6-C7-Cl8 179°; O4-C5-C9-C10 -162°	1.32

## CC(=O)O[C@H](CCF)C(C)=O

conformer	shape	ΔE (kcal/mol)
1	C1-C2-O4-C5 -177°; C2-O4-C5-C6 -178°; O4-C5-C6-C7 64°; C5-C6-C7-F8 63°; O4-C5-C9-C10 -149°	0.00
2	C1-C2-O4-C5 -179°; C2-O4-C5-C6 -81°; O4-C5-C6-C7 -47°; C5-C6-C7-F8 -56°; O4-C5-C9-C10 -1°	1.07
3	C1-C2-O4-C5 -175°; C2-O4-C5-C6 -177°; O4-C5-C6-C7 63°; C5-C6-C7-F8 177°; O4-C5-C9-C10 -151°	1.19
4	C1-C2-O4-C5 -177°; C2-O4-C5-C6 -179°; O4-C5-C6-C7 170°; C5-C6-C7-F8 66°; O4-C5-C9-C10 -137°	1.62
5	C1-C2-O4-C5 -176°; C2-O4-C5-C6 68°; O4-C5-C6-C7 149°; C5-C6-C7-F8 -63°; O4-C5-C9-C10 -33°	1.90

## CC(=O)O[C@H](CCF)C(F)F

conformer	shape	ΔE (kcal/mol)
1	C1-C2-O4-C5 176°; C2-O4-C5-C6 -159°; O4-C5-C6-C7 63°; C5-C6-C7-F8 61°; O4-C5-C9-F10 64°	0.00
2	C1-C2-O4-C5 176°; C2-O4-C5-C6 -97°; O4-C5-C6-C7 63°; C5-C6-C7-F8 -73°; O4-C5-C9-F10 -65°	1.03
3	C1-C2-O4-C5 175°; C2-O4-C5-C6 -151°; O4-C5-C6-C7 79°; C5-C6-C7-F8 -62°; O4-C5-C9-F10 67°	1.55
4	C1-C2-O4-C5 178°; C2-O4-C5-C6 -158°; O4-C5-C6-C7 173°; C5-C6-C7-F8 -59°; O4-C5-C9-F10 -170°	1.57
5	C1-C2-O4-C5 -179°; C2-O4-C5-C6 -84°; O4-C5-C6-C7 165°; C5-C6-C7-F8 65°; O4-C5-C9-F10 -58°	1.58

## CC(=O)O[C@H](CCF)[N+](=O)[O-]

conformer	shape	ΔE (kcal/mol)
1	C1-C2-O4-C5 -177°; C2-O4-C5-C6 -170°; O4-C5-C6-C7 63°; C5-C6-C7-F8 60°; O4-C5-N9-O10 -170°	0.00
2	C1-C2-O4-C5 -176°; C2-O4-C5-C6 -173°; O4-C5-C6-C7 169°; C5-C6-C7-F8 -63°; O4-C5-N9-O10 -162°	0.79
3	C1-C2-O4-C5 -176°; C2-O4-C5-C6 -169°; O4-C5-C6-C7 -59°; C5-C6-C7-F8 178°; O4-C5-N9-O10 -171°	1.04
4	C1-C2-O4-C5 -177°; C2-O4-C5-C6 -166°; O4-C5-C6-C7 78°; C5-C6-C7-F8 -65°; O4-C5-N9-O10 -173°	1.51
5	C1-C2-O4-C5 174°; C2-O4-C5-C6 62°; O4-C5-C6-C7 51°; C5-C6-C7-F8 58°; O4-C5-N9-O10 -12°	3.18

## CC(=O)O[C@H](CCF)c1ccc(C#N)cc1

conformer	shape	ΔE (kcal/mol)
1	C1-C2-O4-C5 -178°; C2-O4-C5-C6 -162°; O4-C5-C6-C7 64°; C5-C6-C7-F8 63°; O4-C5-C9-C10 -128°	0.00
2	C1-C2-O4-C5 -177°; C2-O4-C5-C6 -162°; O4-C5-C6-C7 179°; C5-C6-C7-F8 -58°; O4-C5-C9-C10 -136°	0.01
3	C1-C2-O4-C5 -179°; C2-O4-C5-C6 -84°; O4-C5-C6-C7 -176°; C5-C6-C7-F8 -56°; O4-C5-C9-C10 -141°	0.68
4	C1-C2-O4-C5 -176°; C2-O4-C5-C6 -160°; O4-C5-C6-C7 63°; C5-C6-C7-F8 178°; O4-C5-C9-C10 55°	1.06